Acidities, calculated (gas phase, 298.15 K, from a machine-learned potential, ±2 kJ/mol):

CC(=CC(N)=O)C(F)F:

ion formed,atom,deprotonation enthalpy (kJ/mol)
CC(=CC([NH-])=O)C(F)F,N,1458

CC(=CC1CO1)S(C)=O:

ion formed,atom,deprotonation enthalpy (kJ/mol)
[CH2-]S(=O)C(C)=CC1CO1,C,1546